## Geometry, calculated (gas phase, Å, at the energy minimum)

### C[S@@](=O)[N@]1C[C@H]1c1ccco1, C7H9NO2S

Rotational constants (GHz): 2.935, 0.485, 0.459

20
C7H9NO2S
C 2.030 2.160 2.005
S 2.099 1.402 0.385
O 3.171 0.390 0.462
N 0.566 0.664 0.541
C 0.556 -0.654 1.191
C 0.411 -0.551 -0.281
C -0.868 -0.737 -0.968
C -1.171 -1.066 -2.249
C -2.601 -1.111 -2.322
C -3.047 -0.806 -1.081
O -2.004 -0.578 -0.237
H 1.187 2.844 2.044
H 1.931 1.366 2.743
H 2.969 2.690 2.144
H -0.319 -0.834 1.796
H 1.507 -1.028 1.549
H 1.280 -0.852 -0.853
H -0.465 -1.249 -3.039
H -3.208 -1.338 -3.180
H -4.026 -0.714 -0.649

### C[S@@](=O)[N@@]1C[C@@H]1c1cccs1, C7H9NOS2

Rotational constants (GHz): 2.039, 0.447, 0.432

20
C7H9NOS2
C 0.373 -0.584 -2.829
S 1.618 -1.417 -1.849
O 2.798 -0.533 -1.865
N 0.751 -1.231 -0.387
C 1.588 -1.172 0.814
C 0.931 0.058 0.295
C -0.284 0.623 0.913
C -1.504 0.027 1.081
C -2.433 0.863 1.759
C -1.901 2.076 2.089
S -0.271 2.208 1.580
H -0.565 -1.129 -2.757
H 0.269 0.431 -2.448
H 0.737 -0.569 -3.852
H 1.167 -1.673 1.673
H 2.660 -1.238 0.674
H 1.609 0.752 -0.191
H -1.715 -0.968 0.720
H -3.449 0.580 1.984
H -2.376 2.898 2.596